# Reaction enthalpies from bond strengths, calculated (gas phase, 298.15 K, bond dissociation enthalpies in kcal/mol, from a machine-learned potential, ±0.5 kcal/mol)

CS(=O)(=O)CSCF + water (O) → OCF + CS(=O)(=O)CS
Broken: C-S in CS(=O)(=O)CSCF 77.5, O-H in water (O) 118.6
Formed: C-O in OCF 103.1, S-H in CS(=O)(=O)CS 89.1
ΔH = 196.1 - 192.2 = 3.9 kcal/mol